**Geometry (computed, isolated molecules, Å, at the energy minimum)**

c1ccc(CNc2cnncn2)nc1, C9H9N5:

23
C9H9N5
C -1.36 2.75 2.27
H 1.16 -0.68 0.29
C -0.49 1.05 0.84
C 1.70 -2.53 -1.50
H -2.28 2.16 0.42
H -0.74 -2.56 -4.23
H 1.48 1.32 3.41
H -2.10 3.50 2.51
C -1.47 2.01 1.11
H -1.54 -0.29 -0.46
H -0.56 0.89 -1.30
H -0.17 3.07 4.05
C -0.29 2.51 3.13
N 0.54 0.82 1.65
N -0.26 -1.60 -2.47
H 2.44 -2.55 -0.72
N 0.51 -0.71 -0.48
C 0.63 1.54 2.77
N 1.84 -3.40 -2.47
C -0.03 -2.53 -3.41
N 0.94 -3.41 -3.48
C -0.58 0.23 -0.43
C 0.63 -1.60 -1.48

Rotational constants (GHz): 2.807, 0.289, 0.262

c1ccc(CNc2ncon2)cc1, C9H9N3O:

22
C9H9N3O
H -1.08 -2.39 0.02
N -1.73 -0.59 -0.75
H -3.30 3.49 -1.22
C 2.75 -1.28 -0.43
C 0.91 0.11 1.11
N -2.20 1.20 0.72
C 3.17 -0.21 0.35
C 0.48 -0.96 0.33
C -2.90 2.57 -0.83
O -2.74 2.48 0.48
H 2.57 1.32 1.73
H 3.47 -1.83 -1.03
C -2.13 0.68 -0.48
H 4.21 0.08 0.35
H 0.19 0.66 1.71
H 1.09 -2.49 -1.04
C 1.41 -1.65 -0.44
C -0.98 -1.33 0.26
C 2.25 0.49 1.12
N -2.55 1.52 -1.50
H -1.42 -0.70 -1.70
H -1.47 -1.16 1.22

Rotational constants (GHz): 1.844, 0.463, 0.420

c1ccc(CNc2nnn[nH]2)cc1, C8H9N5:

22
C8H9N5
C 1.39 1.03 0.01
N -0.51 -0.89 3.28
H 2.24 0.40 0.28
C -1.37 -1.27 -2.35
H 1.23 2.44 1.55
C 0.42 0.23 -0.82
H -2.07 -1.85 -2.93
N -0.22 0.05 4.10
C 0.34 0.81 2.19
H 1.78 1.86 -0.59
N -0.16 -0.43 2.05
C -0.83 0.75 -1.15
H -1.10 1.74 -0.80
N 0.76 1.63 1.17
H -0.34 -0.96 1.22
C -1.72 0.01 -1.91
H -2.69 0.42 -2.16
N 0.33 1.13 3.47
H 1.73 -1.47 -0.99
C 0.76 -1.05 -1.26
C -0.13 -1.80 -2.02
H 0.14 -2.79 -2.35

Rotational constants (GHz): 1.739, 0.506, 0.462